Effects of one substituent (calculated, gas phase, 298.15 K, machine-learned potential, ±2 kJ/mol)

Bond dissociation enthalpy

substituent	molecule	product	bond dissociation enthalpy (kJ/mol)
vinyl	C=CC(C)CCC	C=C[C](C)CCC + [H]	348.0
formyl	CCCC(C)C=O	CCC[C](C)C=O + [H]	359.3
ethynyl	C#CC(C)CCC	C#C[C](C)CCC + [H]	363.5
phenyl	CCCC(C)c1ccccc1	CCC[C](C)c1ccccc1 + [H]	365.4
acetyl	CCCC(C)C(C)=O	CCC[C](C)C(C)=O + [H]	370.4
cyano	CCCC(C)C#N	CCC[C](C)C#N + [H]	376.8
carboxy	CCCC(C)C(=O)O	CCC[C](C)C(=O)O + [H]	378.1
methoxycarbonyl	CCCC(C)C(=O)OC	CCC[C](C)C(=O)OC + [H]	379.5
amino	CCCC(C)N	CCC[C](C)N + [H]	382.1
dimethylamino	CCCC(C)N(C)C	CCC[C](C)N(C)C + [H]	382.8
methylthio	CCCC(C)SC	CCC[C](C)SC + [H]	383.3
carbamoyl	CCCC(C)C(N)=O	CCC[C](C)C(N)=O + [H]	384.3
mercapto	CCCC(C)S	CCC[C](C)S + [H]	388.5
nitro	CCCC(C)[N+](=O)[O-]	CCC[C](C)[N+](=O)[O-] + [H]	392.8
hydroxy	CCCC(C)O	CCC[C](C)O + [H]	394.3
acetamido	CCCC(C)NC(C)=O	CCC[C](C)NC(C)=O + [H]	394.9
methoxy	CCCC(C)OC	CCC[C](C)OC + [H]	398.2
cyclopropyl	CCCC(C)C1CC1	CCC[C](C)C1CC1 + [H]	399.6
tert-butyl	CCCC(C)C(C)(C)C	CCC[C](C)C(C)(C)C + [H]	402.4
chloro	CCCC(C)Cl	CCC[C](C)Cl + [H]	403.2
methylsulfonyl	CCCC(C)S(C)(=O)=O	CCC[C](C)S(C)(=O)=O + [H]	403.4
isopropyl	CCCC(C)C(C)C	CCC[C](C)C(C)C + [H]	403.6
benzyl	CCCC(C)Cc1ccccc1	CCC[C](C)Cc1ccccc1 + [H]	404.4
methyl	CCCC(C)C	CCC[C](C)C + [H]	404.5
ethyl	CCCC(C)CC	CCC[C](C)CC + [H]	404.6
aminomethyl	CCCC(C)CN	CCC[C](C)CN + [H]	404.8
hydroxymethyl	CCCC(C)CO	CCC[C](C)CO + [H]	405.3
bromo	CCCC(C)Br	CCC[C](C)Br + [H]	406.9
fluoro	CCCC(C)F	CCC[C](C)F + [H]	411.2
trifluoromethyl	CCCC(C)C(F)(F)F	CCC[C](C)C(F)(F)F + [H]	413.0
acetoxy	CCCC(C)OC(C)=O	CCC[C](C)OC(C)=O + [H]	415.4
sulfooxy	CCCC(C)OS(=O)(=O)O	CCC[C](C)OS(=O)(=O)O + [H]	418.3

Deprotonation enthalpy

substituent	molecule	product	deprotonation enthalpy (kJ/mol)
formyl	O=CC(O)C(=O)OCCc1ccccc1	O=C[C-](O)C(=O)OCCc1ccccc1	1400.3
nitro	O=C(OCCc1ccccc1)C(O)[N+](=O)[O-]	O=C(OCCc1ccccc1)[C-](O)[N+](=O)[O-]	1412.4
carboxy	O=C(O)C(O)C(=O)OCCc1ccccc1	O=C(O)[C-](O)C(=O)OCCc1ccccc1	1416.2
cyano	N#CC(O)C(=O)OCCc1ccccc1	N#C[C-](O)C(=O)OCCc1ccccc1	1418.8
acetyl	CC(=O)C(O)C(=O)OCCc1ccccc1	CC(=O)[C-](O)C(=O)OCCc1ccccc1	1422.0
carbamoyl	NC(=O)C(O)C(=O)OCCc1ccccc1	NC(=O)[C-](O)C(=O)OCCc1ccccc1	1433.6
methylsulfonyl	CS(=O)(=O)C(O)C(=O)OCCc1ccccc1	CS(=O)(=O)[C-](O)C(=O)OCCc1ccccc1	1447.1
methoxycarbonyl	COC(=O)C(O)C(=O)OCCc1ccccc1	COC(=O)[C-](O)C(=O)OCCc1ccccc1	1455.7
ethynyl	C#CC(O)C(=O)OCCc1ccccc1	C#C[C-](O)C(=O)OCCc1ccccc1	1470.8
trifluoromethyl	O=C(OCCc1ccccc1)C(O)C(F)(F)F	O=C(OCCc1ccccc1)[C-](O)C(F)(F)F	1476.6
vinyl	C=CC(O)C(=O)OCCc1ccccc1	C=C[C-](O)C(=O)OCCc1ccccc1	1477.3
methylthio	CSC(O)C(=O)OCCc1ccccc1	CS[C-](O)C(=O)OCCc1ccccc1	1491.6
mercapto	O=C(OCCc1ccccc1)C(O)S	O=C(OCCc1ccccc1)[C-](O)S	1497.3
acetamido	CC(=O)NC(O)C(=O)OCCc1ccccc1	CC(=O)N[C-](O)C(=O)OCCc1ccccc1	1512.6
hydroxymethyl	O=C(OCCc1ccccc1)C(O)CO	O=C(OCCc1ccccc1)[C-](O)CO	1513.0
bromo	O=C(OCCc1ccccc1)C(O)Br	O=C(OCCc1ccccc1)[C-](O)Br	1516.7
chloro	O=C(OCCc1ccccc1)C(O)Cl	O=C(OCCc1ccccc1)[C-](O)Cl	1523.0
aminomethyl	NCC(O)C(=O)OCCc1ccccc1	NC[C-](O)C(=O)OCCc1ccccc1	1527.0
methyl	CC(O)C(=O)OCCc1ccccc1	C[C-](O)C(=O)OCCc1ccccc1	1532.1
H	O=C(CO)OCCc1ccccc1	O=C([CH-]O)OCCc1ccccc1	1532.3
cyclopropyl	O=C(OCCc1ccccc1)C(O)C1CC1	O=C(OCCc1ccccc1)[C-](O)C1CC1	1533.1
ethyl	CCC(O)C(=O)OCCc1ccccc1	CC[C-](O)C(=O)OCCc1ccccc1	1538.6
dimethylamino	CN(C)C(O)C(=O)OCCc1ccccc1	CN(C)[C-](O)C(=O)OCCc1ccccc1	1543.0
isopropyl	CC(C)C(O)C(=O)OCCc1ccccc1	CC(C)[C-](O)C(=O)OCCc1ccccc1	1543.1
acetoxy	CC(=O)OC(O)C(=O)OCCc1ccccc1	CC(=O)O[C-](O)C(=O)OCCc1ccccc1	1544.4
tert-butyl	CC(C)(C)C(O)C(=O)OCCc1ccccc1	CC(C)(C)[C-](O)C(=O)OCCc1ccccc1	1545.4
amino	NC(O)C(=O)OCCc1ccccc1	N[C-](O)C(=O)OCCc1ccccc1	1547.0
hydroxy	O=C(OCCc1ccccc1)C(O)O	O=C(OCCc1ccccc1)[C-](O)O	1549.7
fluoro	O=C(OCCc1ccccc1)C(O)F	O=C(OCCc1ccccc1)[C-](O)F	1559.3
methoxy	COC(O)C(=O)OCCc1ccccc1	CO[C-](O)C(=O)OCCc1ccccc1	1560.1